Distorted molecules: calculated positions (Å) and forces (meV/Å, ±9); atoms in the order of the SMILES, hydrogens last

C=C(CO/C=C/c1ccco1)Cc1ccccc1:

Energy above the relaxed shape: 775 meV

atom  x (Å)   y (Å)   z (Å)   Fx (meV/Å)  Fy (meV/Å)  Fz (meV/Å)
C1    -2.883  0.538   2.557   39          10          -9
C2    -2.259  0.148   1.445   7           23          14
C3    -1.010  0.833   0.984   -5          -3          26
O4    -1.197  1.223   -0.374  64          28          -37
C5    -0.118  1.747   -0.997  -88         -33         24
C6    1.102   1.945   -0.477  -4          12          -61
C7    2.189   2.506   -1.244  278         383         -911
C8    3.486   2.773   -0.920  169         263         -651
C9    4.092   3.326   -2.092  -1426       420         -2586
C10   3.121   3.392   -3.160  1137        -3561       12029
O11   1.956   2.857   -2.541  89          432         -1268
C12   -2.721  -1.018  0.611   -3          -17         -35
C13   -1.652  -2.078  0.495   0           21          3
C14   -1.413  -2.955  1.553   15          -12         -17
C15   -0.400  -3.903  1.475   -4          11          1
C16   0.396   -3.981  0.336   -22         5           13
C17   0.169   -3.109  -0.722  -4          8           -10
C18   -0.850  -2.164  -0.642  7           -18         4
H19   -2.530  1.384   3.131   -8          -2          -5
H20   -3.757  0.017   2.920   -22         -11         6
H21   -0.793  1.712   1.596   -3          -4          1
H22   -0.162  0.143   1.039   0           -3          -8
H23   -0.348  2.007   -2.019  14          7           -11
H24   1.335   1.690   0.545   14          2           13
H25   3.945   2.595   0.037   48          34          -63
H26   5.108   3.656   -2.212  114         -10         138
H27   3.098   3.677   -4.060  -408        2028        -6630
H28   -3.623  -1.438  1.057   -1          -1          5
H29   -2.977  -0.658  -0.387  -1          -8          17
H30   -2.025  -2.890  2.444   -4          -2          7
H31   -0.231  -4.579  2.302   3           -2          -2
H32   1.186   -4.716  0.275   5           -6          0
H33   0.783   -3.162  -1.610  1           0           2
H34   -1.022  -1.482  -1.464  -1          3           -3

CN(C)Cc1cccc(OS(C)(=O)=O)c1:

Energy above the relaxed shape: 10087 meV

atom  x (Å)   y (Å)   z (Å)   Fx (meV/Å)  Fy (meV/Å)  Fz (meV/Å)
C1    0.666   -1.265  2.036   -5254       2731        4461
N2    -0.741  -1.472  1.544   3832        -5103       966
C3    -1.338  -2.573  2.543   -2998       8782        -142
C4    -0.445  -2.247  0.180   -2288       3316        1172
C5    -0.013  -1.052  -0.664  1108        -4268       -1893
C6    0.918   -1.330  -1.630  5529        -3204       -3822
C7    1.479   -0.565  -2.737  -1617       2767        3100
C8    0.942   0.809   -2.687  -1546       -1211       1149
C9    -0.087  1.143   -1.671  495         -1699       -2293
O10   -0.709  2.573   -1.898  -3734       -10873      -3669
S11   -0.015  3.654   -1.349  6009        -2278       10577
C12   -0.023  3.024   0.673   -5866       17841       -3706
O13   1.334   3.622   -1.549  5124        305         -2205
O14   -0.769  4.716   -1.552  -5449       8440        -1631
C15   -0.676  0.086   -0.771  3133        5302        -4303
H16   1.224   -2.078  2.255   1474        -3119       328
H17   0.302   -0.857  3.161   2146        7           -2814
H18   1.128   -0.689  1.325   1451        2131        -835
H19   -2.277  -2.400  2.073   -1479       -1676       230
H20   -0.973  -3.465  2.667   2376        -4960       -179
H21   -1.501  -2.102  3.594   699         -499        -1750
H22   -1.498  -2.357  -0.021  -229        -1105       -1032
H23   0.159   -3.170  0.021   -227        834         857
H24   1.553   -2.350  -1.681  -2014       1843        938
H25   2.441   -0.835  -3.298  -2012       236         741
H26   1.187   1.544   -3.443  134         148         319
H27   0.433   2.280   0.725   6524        -11618      1316
H28   0.419   4.095   1.061   -93         -3106       -534
H29   -1.025  3.352   0.734   -1550       -1576       1002
H30   -1.191  0.396   -0.007  -3675       1612        3652

CC#CCOS(=O)(=O)c1ccccc1:

Energy above the relaxed shape: 529 meV

atom  x (Å)   y (Å)   z (Å)   Fx (meV/Å)  Fy (meV/Å)  Fz (meV/Å)
C1    -0.295  -2.632  -1.486  -1043       -217        -3181
C2    -1.189  -1.743  -0.755  33          -90         -221
C3    -1.905  -0.987  -0.148  -16         21          24
C4    -2.737  -0.050  0.596   7           2           -14
O5    -1.990  0.650   1.619   -6          -8          11
S6    -1.130  1.914   1.196   9           2           -28
O7    -1.792  2.580   0.124   -8          1           4
O8    -0.850  2.566   2.424   -4          8           10
C9    0.356   1.209   0.580   4           1           33
C10   1.220   0.585   1.475   5           -16         -17
C11   2.388   0.014   0.991   18          -9          21
C12   2.688   0.082   -0.367  2           10          -28
C13   1.821   0.719   -1.248  -16         3           24
C14   0.641   1.285   -0.776  6           -9          -30
H15   -0.664  -2.733  -2.734  1132        295         3784
H16   0.720   -2.239  -1.459  -36         13          -196
H17   -0.290  -3.628  -1.045  -76         -7          -203
H18   -3.513  -0.571  1.149   -4          -6          4
H19   -3.196  0.684   -0.064  5           -2          0
H20   0.975   0.554   2.526   1           3           10
H21   3.070   -0.475  1.673   -10         7           -6
H22   3.605   -0.354  -0.738  -2          -3          9
H23   2.061   0.778   -2.300  -1          -2          -3
H24   -0.053  1.779   -1.440  2           6           -4

CS[C@](N)(C#N)C[N+](=O)[O-]:

Energy above the relaxed shape: 249 meV

atom  x (Å)   y (Å)   z (Å)   Fx (meV/Å)  Fy (meV/Å)  Fz (meV/Å)
C1    1.929   0.985   -0.474  486         2436        1706
S2    0.223   1.362   -0.831  -55         -338        -333
C3    -0.618  0.322   0.401   -839        677         336
N4    -2.051  0.474   0.304   -436        2257        819
C5    -0.176  0.748   1.738   494         578         1122
N6    0.275   1.090   2.757   -473        -365        -942
C7    -0.288  -1.128  0.333   -132        -1593       -1283
N8    -0.379  -1.644  -1.104  -914        180         199
O9    0.629   -2.070  -1.635  -207        146         143
O10   -1.509  -1.604  -1.612  972         -81         216
H11   2.511   1.688   -1.079  -81         -194        73
H12   2.264   0.014   -0.659  140         -1607       -514
H13   2.138   1.254   0.607   -174        -320        -1152
H14   -2.389  0.117   -0.559  -135        -551        -823
H15   -2.310  1.494   0.316   424         -1413       134
H16   -0.995  -1.747  0.893   84          344         8
H17   0.710   -1.330  0.627   844         -157        290